Relaxed molecules, calculated positions (bohr). Atoms in no particular order

{"atoms": ["H", "C", "C", "C", "O", "C", "H", "C", "H", "C", "H", "C", "C", "O", "H", "H", "H", "O", "C", "H", "H", "H", "C", "H", "H", "H", "C", "H", "C"],
 "positions": [[10.102, -1.435, 6.437], [1.414, 0.884, -0.435], [-7.912, -0.091, -2.192], [-5.745, 1.788, -2.132], [-2.107, -1.121, -2.813], [5.697, 0.464, 2.629], [-5.34, 2.496, -4.025], [-3.41, 0.527, -1.106], [2.76, 4.633, -1.23], [3.107, 2.896, -0.207], [-3.555, -0.211, 0.802], [8.355, -1.791, 5.424], [1.907, -1.337, 0.873], [7.827, 0.446, 4.061], [6.853, -2.217, 6.771], [4.374, -3.316, 3.392], [6.544, 4.246, 1.499], [-9.422, -0.192, -0.474], [-0.873, 1.159, -2.026], [0.635, -2.92, 0.665], [-8.343, -0.746, -6.139], [-9.507, -3.223, -4.177], [4.035, -1.565, 2.406], [8.613, -3.396, 4.155], [-6.185, -2.77, -4.654], [-6.28, 3.347, -0.898], [-8.01, -1.843, -4.426], [-0.755, 2.586, -3.499], [5.223, 2.7, 1.313]]}

Bonds of each atom but hydrogen, with their lengths:
C2: C10 2.639, C13 2.624, C19 2.800
C3: C4 2.869, O18 2.290, C27 2.841
C4: C3 2.869, H7 2.061, C8 2.845, H26 2.059
O5: C8 2.707, C19 2.709
C6: O14 2.567, C23 2.632, C29 2.637
C8: C4 2.845, O5 2.707, H11 2.051, C19 2.772
C10: C2 2.639, H9 2.046, C29 2.613
C12: H1 2.051, O14 2.672, H15 2.062, H24 2.062
C13: C2 2.624, H20 2.041, C23 2.633
O14: C6 2.567, C12 2.672
O18: C3 2.290
C19: C2 2.800, O5 2.709, C8 2.772, H28 2.054
C23: C6 2.632, C13 2.633, H16 2.038
C27: C3 2.841, H21 2.061, H22 2.051, H25 2.060
C29: C6 2.637, C10 2.613, H17 2.042

Double bond: C3=O18
Aromatic bonds: C2:C10, C2:C13, C6:C23, C6:C29, C10:C29, C13:C23

SMILES: COc1ccc([C@H]2O[C@@H]2CC(C)=O)cc1

Atoms in the order of the SMILES: C12, O14, C6, C29, C10, C2, C19, O5, C8, C4, C3, C27, O18, C13, C23

{"atoms": ["H", "H", "H", "C", "C", "C", "H", "H", "C", "N", "C", "H", "Cl", "C", "H", "N", "C", "H", "O", "H"],
 "positions": [[-5.347, -5.342, 0.912], [-4.17, -5.647, 4.043], [1.308, 5.072, -4.224], [-0.764, 0.175, -1.042], [4.671, 4.17, 0.16], [-1.061, 1.764, -3.077], [-2.704, -7.295, 1.556], [-2.528, 1.663, -4.481], [0.948, 3.541, -2.935], [1.312, 0.884, 0.29], [-3.653, -5.541, 2.059], [1.827, 0.001, 1.9], [4.101, 5.794, 3.113], [-1.815, -3.395, 1.723], [5.366, 5.581, -1.155], [-2.247, -1.882, -0.315], [2.383, 2.957, -0.849], [6.164, 2.822, 0.573], [-0.043, -3.065, 3.165], [-3.746, -2.257, -1.413]]}

Bonds of each atom but hydrogen, with their lengths:
C4: C6 2.599, N10 2.566, N16 2.638
C5: Cl13 3.418, H15 2.050, C17 2.779, H18 2.053
C6: C4 2.599, H8 2.033, C9 2.686
C9: H3 2.033, C6 2.686, C17 2.598
N10: C4 2.566, H12 1.907, C17 2.596
C11: H1 2.055, H2 2.053, H7 2.057, C14 2.845
Cl13: C5 3.418
C14: C11 2.845, N16 2.575, O19 2.308
N16: C4 2.638, C14 2.575, H20 1.896
C17: C5 2.779, C9 2.598, N10 2.596
O19: C14 2.308

Double bond: C14=O19
Aromatic bonds: C4:C6, C4:N10, C6:C9, C9:C17, N10:C17

SMILES: CC(=O)Nc1ccc(CCl)[nH]1

Atoms in the order of the SMILES: C11, C14, O19, N16, C4, C6, C9, C17, C5, Cl13, N10

{"atoms": ["H", "O", "O", "C", "C", "O", "C", "O", "H", "C", "H", "H"],
 "positions": [[-3.852, -0.111, -5.844], [0.078, -1.532, 4.558], [3.694, 0.636, 4.105], [1.484, -0.301, 3.263], [-1.483, 0.299, -3.266], [-3.7, -0.625, -4.098], [-1.045, -0.384, -0.587], [-0.07, 1.516, -4.564], [3.845, 0.117, 5.847], [1.047, 0.384, 0.586], [2.448, 1.509, -0.385], [-2.446, -1.51, 0.384]]}

Bonds of each atom but hydrogen, with their lengths:
O2: C4 2.274
O3: C4 2.544, H9 1.824
C4: O2 2.274, O3 2.544, C10 2.798
C5: O6 2.542, C7 2.799, O8 2.272
O6: H1 1.826, C5 2.542
C7: C5 2.799, C10 2.518, H12 2.043
O8: C5 2.272
C10: C4 2.798, C7 2.518, H11 2.042

Double bonds: O2=C4, C5=O8, C7=C10

SMILES: O=C(O)/C=C/C(=O)O

Atoms in the order of the SMILES: O2, C4, O3, C10, C7, C5, O8, O6

{"atoms": ["O", "H", "H", "C", "C", "H", "H", "H", "N", "C", "C", "N", "O", "H", "H", "Br", "O"],
 "positions": [[-5.489, -1.254, -0.058], [4.816, -0.586, -1.75], [0.691, 3.974, 0.892], [0.966, 2.258, 2.006], [0.877, -1.564, -1.692], [-3.03, 1.575, 2.255], [-1.108, -1.032, 3.15], [0.667, -1.989, -3.685], [-3.64, -1.704, -1.35], [3.019, 0.287, -1.285], [-1.318, 0.538, 1.822], [-1.435, -0.363, -0.788], [3.189, 1.026, 1.295], [1.237, -3.319, -0.66], [2.743, 1.958, -2.472], [1.359, 3.335, 5.461], [-3.548, -3.144, -3.142]]}

Bonds of each atom but hydrogen, with their lengths:
O1: N9 2.300
C4: H3 2.064, C11 2.865, O13 2.639, Br16 3.640
C5: H8 2.049, C10 2.860, N12 2.758, H14 2.068
N9: O1 2.300, N12 2.641, O17 2.301
C10: H2 2.051, C5 2.860, O13 2.689, H15 2.068
C11: C4 2.865, H6 2.048, H7 2.067, N12 2.764
N12: C5 2.758, N9 2.641, C11 2.764
O13: C4 2.639, C10 2.689
Br16: C4 3.640
O17: N9 2.301

Double bond: N9=O17

SMILES: O=[N+]([O-])N1CCO[C@H](Br)C1

Atoms in the order of the SMILES: O17, N9, O1, N12, C5, C10, O13, C4, Br16, C11